Geometry (calculated, isolated molecules, Å, at the energy minimum)

35
C16H15N3S
H -2.247 2.266 -1.357
C 0.864 1.723 4.060
C -1.290 0.357 -1.012
C 1.454 -2.348 -2.964
C 0.717 1.995 1.577
H -0.634 2.146 -2.053
H 3.410 0.235 -2.542
C 0.185 -2.785 -2.624
C -1.553 1.597 -1.865
C 1.836 -1.035 -2.680
H -1.987 1.306 -2.821
C -1.198 0.054 1.476
C 0.920 -0.188 -2.059
H 0.790 1.287 6.149
S -2.302 -2.632 -1.527
N 3.088 -0.561 -3.065
N 0.210 1.678 0.409
C -0.357 -0.617 -1.706
H -1.807 -1.005 3.936
H -1.956 -0.714 1.390
H 1.212 0.828 -1.822
H -2.234 -0.159 -0.849
H 2.146 -3.019 -3.455
C -0.749 0.710 0.354
H -3.049 -2.065 -2.484
C -0.731 -1.938 -1.997
H 1.474 2.772 1.590
N -0.548 0.085 5.124
H 1.622 2.488 4.149
C -0.658 0.386 2.735
H -0.111 -3.801 -2.844
C 0.328 1.388 2.797
C -1.050 -0.228 3.954
C 0.404 1.060 5.166
H 3.798 -1.269 -3.140

Structure: C[C@H](c1cc2cnccc2cn1)c1cc(N)ccc1S

26
C11H8ClN5O
H -2.185 -3.264 -0.738
N 1.868 -0.100 0.182
N -2.930 -2.441 3.185
C -1.553 -1.334 0.016
C -0.406 -0.371 -0.146
N -1.739 -2.334 3.553
C 1.779 1.132 -0.383
N 0.482 2.905 -1.436
C -0.567 0.865 -0.726
C 1.587 3.580 -1.515
C 0.570 1.668 -0.863
C 2.865 3.148 -1.058
C -1.351 -2.576 -0.862
N 0.799 -0.832 0.290
H 0.115 -1.757 2.621
O -2.997 -2.056 1.800
C 2.957 1.914 -0.491
Cl 1.504 5.145 -2.241
H 3.718 3.799 -1.172
H -1.288 -2.287 -1.910
H 3.889 1.511 -0.121
H -2.465 -0.825 -0.299
C -1.751 -1.732 1.443
H -0.429 -3.080 -0.580
C -0.942 -1.899 2.518
H -1.529 1.221 -1.068

Structure: C[C@H](c1cc2nc(Cl)ccc2nn1)c1cnno1

47
C18H24N4S
S -1.996 -0.355 0.936
C -0.230 1.784 -0.061
N -3.096 1.223 -3.625
C -0.383 -1.104 1.260
C 0.872 -0.257 0.937
H -1.908 -0.837 -1.397
H -3.218 1.844 -0.890
H -4.834 0.823 -2.601
H 1.174 -0.507 -0.083
C 2.051 -3.037 2.847
N -0.606 3.063 -0.019
C -0.909 1.784 -2.487
H -1.439 2.701 -2.233
C -1.646 1.087 -3.637
H 0.086 0.225 -1.446
C 2.589 -2.957 0.667
H -0.540 4.806 1.070
H 3.266 1.101 1.438
C -0.704 0.944 -1.224
H 4.170 -0.288 2.055
C -0.224 3.771 1.044
C 2.229 -2.167 1.799
N 0.499 3.343 2.071
H 2.846 -5.168 0.523
C 0.869 2.059 2.015
H 1.819 -0.401 2.867
H -0.419 -1.294 2.336
H 2.242 -5.139 2.952
C 2.616 -4.270 1.068
H -1.406 0.021 -3.670
N 2.287 -4.309 2.393
H 3.607 -0.271 0.388
H -3.329 2.207 -3.600
H 1.450 1.702 2.855
C 2.054 -0.676 1.834
C -1.944 0.094 -0.827
H 1.776 -2.850 3.870
H 0.081 2.096 -2.830
C 3.349 0.016 1.408
H -3.738 -0.536 -2.742
H 2.810 -2.604 -0.327
C -3.286 0.777 -1.112
H -0.311 -2.072 0.768
H -1.296 1.511 -4.578
C -3.783 0.539 -2.543
H -4.039 0.360 -0.437
C 0.541 1.213 0.966

Structure: C[C@H](c1cc[nH]c1)[C@H]1CS[C@H]2CCNCC[C@H]2c2ncncc21

39
C12H19N7S
H 2.720 -2.646 -1.964
C 2.147 -2.032 -1.271
H -3.219 -0.500 -0.411
H 0.358 -0.604 -3.698
H -0.870 1.600 -1.412
N 0.940 -1.584 -1.949
C -3.108 0.789 1.345
C -1.117 -2.805 -0.258
N -0.140 3.957 -0.600
C -2.668 -0.150 0.446
H 0.413 -1.691 0.761
C -1.072 0.124 2.017
H -0.804 -0.524 -1.761
C 0.664 2.850 -0.525
H 1.786 -1.631 -3.851
H -0.425 -3.461 -0.782
C -0.448 -1.487 0.121
S 1.994 4.591 0.307
H 1.920 -0.047 -3.065
N 0.998 1.297 2.535
N 0.465 5.015 -0.166
H -2.158 1.606 3.046
C 0.114 1.553 -0.941
N -2.136 0.943 2.294
C 0.156 0.140 2.859
C -1.372 -0.573 0.867
H -4.028 1.342 1.394
H -1.486 -3.306 0.635
N 0.738 0.471 -0.720
H 1.893 -2.651 -0.413
H 1.796 1.326 3.159
H 1.368 1.186 1.597
H -0.126 0.214 3.911
H 2.779 -1.204 -0.933
C 0.068 -0.763 -1.138
C 1.273 -0.924 -3.201
N 1.886 3.026 -0.051
H 0.669 -0.820 2.737
H -1.967 -2.626 -0.918

Structure: C[C@H](c1cc[nH]c1CN)[C@@H](/N=C/c1nnsn1)N(C)C

41
C19H18N4
C 0.964 2.086 -1.776
C -0.596 0.704 1.338
H -2.433 -3.444 0.586
H 3.371 5.216 1.375
C 0.101 -2.312 0.320
N 1.443 3.188 2.993
H 2.486 4.016 -0.600
H 1.915 -1.708 -0.841
C 2.654 4.415 1.485
H -1.327 -4.510 -0.269
C 0.630 1.902 -0.424
N 1.046 -2.273 2.215
C 0.910 2.487 1.963
H -3.395 -0.179 -1.912
C 1.446 -1.944 0.097
C -0.291 0.888 -0.058
C -1.919 -3.602 -0.362
C -0.501 0.281 -2.385
H -0.250 1.317 3.351
C -2.962 -1.165 -1.745
C 2.156 3.742 0.390
C 0.406 1.284 -2.744
H -0.922 -0.341 -3.162
H 3.020 -1.708 1.677
H 0.667 1.425 -3.784
H -0.559 -2.564 -1.663
N 2.308 4.143 2.758
H -2.636 -1.559 -2.709
C -1.014 -2.414 -0.678
H -3.746 -1.819 -1.371
N -0.133 -2.512 1.616
H -2.660 -3.756 -1.143
C -0.865 0.066 -1.067
H 1.117 -2.371 3.210
H -1.277 -0.078 1.631
C 2.021 -1.930 1.347
H -2.242 -0.923 0.238
H 1.666 2.855 -2.063
C 1.234 2.717 0.612
C -1.805 -1.081 -0.748
C -0.026 1.462 2.304

Structure: C[C@H](c1cc[nH]n1)[C@H](C)c1cccc2c1ccc1nnccc12